**Enthalpies of isomers, calculated (isolated molecules, 298.15 K)**

C4H11NOSi (±0.7 kJ/mol)

isomer	relative enthalpy (kJ/mol)
COCC/N=C/[SiH3]	0.0
COCC/N=C\[SiH3]	6.3

C3H10OSi2 (±1.2 kJ/mol)

isomer	relative enthalpy (kJ/mol)
C=C[SiH2]OC[SiH3]	0.0
CC(=O)C[SiH2][SiH3]	9.4
C=CCO[SiH2][SiH3]	18.0
O=C[C@H]([SiH3])C[SiH3]	48.9

C10H15BN2O4 (±3 kJ/mol)

isomer	relative enthalpy (kJ/mol)
O=C(Oc1cnc[nH]1)[C@H]1CCCC[C@H]1B(O)O	0.0
C=COCOB(O)c1cc(NC(C)=O)c(C)[nH]1	93.9

C16H25BrClNO4Si (±1.4 kJ/mol)

isomer	relative enthalpy (kJ/mol)
COC(=O)[C@H]1C[C@H](Br)[C@@H](C)[C@](Cl)(C#C[C@@H](O/C=N/O)[Si](C)(C)C)C1	0.0
COC(=O)[C@H]1C[C@H](Br)[C@H](C)[C@@](Cl)(C#C[C@H](O/C=N\O)[Si](C)(C)C)C1	13.6
COC(=O)[C@H]1C[C@H](Br)[C@H](C)[C@@](Cl)(C#C[C@@H](O/C=N\O)[Si](C)(C)C)C1	20.7

C5H9BrSi (±0.7 kJ/mol)

isomer	relative enthalpy (kJ/mol)
[SiH3]/C(=C/Br)C1CC1	0.0
[SiH3]/C(=C\Br)C1CC1	8.5

C15H13NO2 (±3 kJ/mol)

isomer	relative enthalpy (kJ/mol)
O=CCNC(=O)c1cccc(-c2ccccc2)c1	0.0
O=C(Oc1ccc2c(c1)NCC2)c1ccccc1	11.0
O=C[C@H](NC(=O)c1ccccc1)c1ccccc1	11.2
N#Cc1ccc(CC(O)(O)c2ccccc2)cc1	17.3
O=C(CCC(=O)c1ccncc1)c1ccccc1	45.6
O=C(Cc1ccccc1)C(=O)Cc1ccncc1	63.1
N#Cc1ccc([C@H](CC=O)Cc2ccco2)cc1	131.2
C=C[C@H](C#CC)OC(=O)Cc1ccc(C#N)cc1	249.2
C/C(=C/c1ccc([N+](=O)[O-])cc1)c1ccccc1	308.8
O=[N+]([O-])C/C=C/c1cccc(-c2ccccc2)c1	312.1
CC#C[C@@H]1C=C[C@H](c2ccc([N+](=O)[O-])cc2)C=C1	519.2
C#CC[C@@H]1C=C[C@H](c2ccc([N+](=O)[O-])cc2)C=C1	527.3

C14H26 (±1 kJ/mol)

isomer	relative enthalpy (kJ/mol)
C=C[C@H](C[C@@H](C=C)C(C)(C)C)C(C)C	0.0
C=C[C@@H](C[C@@H](C=C)C(C)(C)C)C(C)C	5.4

C6H10BNO5 (±2 kJ/mol)

isomer	relative enthalpy (kJ/mol)
CC(=O)NCC(=O)/C=C(\O)B(O)O	0.0
CC(=O)CCC(=O)O/N=C/B(O)O	164.3